Calculated proton affinities (gas phase, 298.15 K, machine-learned potential, ±0.5 kcal/mol):

CSC1CCC(C)NC1

| ion formed | atom | proton affinity (kcal/mol) |
| --- | --- | --- |
| CSC1CCC(C)[NH2+]C1 | N | 232.3 |
| C[SH+]C1CCC(C)NC1 | S | 212.2 |

COC(=O)CN(C)C=O

| ion formed | atom | proton affinity (kcal/mol) |
| --- | --- | --- |
| COC(=O)CN(C)C=[OH+] | O | 214.3 |

CC(=O)CC(O)Br

| ion formed | atom | proton affinity (kcal/mol) |
| --- | --- | --- |
| CC(=[OH+])CC(O)Br | O | 197.6 |

CCN=CCC1CC1

| ion formed | atom | proton affinity (kcal/mol) |
| --- | --- | --- |
| CC[NH+]=CCC1CC1 | N | 230.8 |